A relaxed molecule: calculated positions (pm); atoms in the order of the SMILES, hydrogens last

# CC#CC/C(Cc1ccccc1)=N\O

27
CC#CC/C(Cc1ccccc1)=N\O
C 207.8 355.5 84.3
C 119.9 271.8 3.1
C 47.7 202.9 -64.4
C -41.3 119.5 -145.3
C -156.9 64.3 -65.6
C -131.4 7.9 71.1
C -41.8 -113.5 63.5
C -91.1 -232.6 10.0
C -9.7 -344.8 0.4
C 122.4 -339.1 43.8
C 172.4 -220.7 96.5
C 90.6 -108.4 106.2
N -277.0 56.0 -108.5
O -290.6 106.1 -239.3
H 312.0 327.8 69.5
H 184.4 344.8 190.1
H 196.5 460.5 57.7
H -79.5 176.0 -229.9
H 15.2 35.0 -185.7
H -84.4 84.3 133.2
H -227.6 -18.3 115.1
H -193.8 -236.8 -24.1
H -49.3 -436.6 -40.8
H 185.8 -426.3 36.5
H 275.0 -215.5 130.3
H 129.8 -15.9 146.5
H -384.8 96.3 -254.3

Bonds of each atom but hydrogen, with their lengths:
C1: C2 146.0, H15 108.8, H16 108.9, H17 108.9
C2: C1 146.0, C3 120.5
C3: C2 120.5, C4 146.4
C4: C3 146.4, C5 150.9, H18 108.7, H19 109.4
C5: C4 150.9, C6 150.1, N13 127.8
C6: C5 150.1, C7 151.1, H20 109.1, H21 109.0
C7: C6 151.1, C8 139.6, C12 139.2
C8: C7 139.6, C9 138.9, H22 108.3
C9: C8 138.9, C10 139.2, H23 108.1
C10: C9 139.2, C11 138.9, H24 108.1
C11: C10 138.9, C12 139.3, H25 108.1
C12: C7 139.2, C11 139.3, H26 108.2
N13: C5 127.8, O14 140.7
O14: N13 140.7, H27 95.9

Double bond: C5=N13
Triple bond: C2#C3
Aromatic bonds: C7:C8, C7:C12, C8:C9, C9:C10, C10:C11, C11:C12

C5=N13 Z: C4 and O14 on the same side